## Dissociation curves, calculated (isolated molecules, molecules kept rigid in the shapes that they have in contact, zero with the same shapes far apart, machine-learned potential, ±0.1 kcal/mol)

### ammonia (N) and urea (NC(N)=O), N···H

distance (Å): energy (kcal/mol)
1.65: -3.9
1.85: -7.8
2.05: -8.7
2.25: -8.2
2.45: -7.1
2.75: -5.4
3.05: -4.0
3.55: -2.3
4.05: -1.3
5.05: -0.5
6.05: -0.2
8.05: 0.0

### NS(=O)(=O)CCl and methyl formate (COC=O), H···O

1.50: -3.0
1.70: -8.3
1.90: -9.4
2.10: -8.8
2.30: -7.6
2.60: -5.8
2.90: -4.3
3.40: -2.6
3.90: -1.7
4.90: -0.8
5.90: -0.4
7.90: -0.2

### [C-]#[N+]CO and ethylene oxide (C1CO1), H···O

1.41: -2.9
1.61: -8.8
1.81: -10.0
2.01: -9.4
2.21: -8.1
2.51: -6.2
2.81: -4.6
3.31: -2.9
3.81: -1.9
4.81: -0.9
5.81: -0.5
7.81: -0.2